Enthalpies of homolysis (computed, gas phase, 298.15 K, from a machine-learned potential, ±0.02 eV)

CCC(=O)ON=CF

{"bond": "C-C", "radicals_formed": "[CH3] (methyl radical) + [CH2]C(=O)ON=CF", "enthalpy_of_homolysis_ev": 3.761}
{"bond": "C-C", "radicals_formed": "[CH2]C (ethyl radical) + O=[C]ON=CF", "enthalpy_of_homolysis_ev": 4.029}
{"bond": "C-O", "radicals_formed": "CC[C]=O + [O]N=CF", "enthalpy_of_homolysis_ev": 3.325}
{"bond": "N-O", "radicals_formed": "CCC([O])=O + [N]=CF", "enthalpy_of_homolysis_ev": 2.319}
{"bond": "C-F", "radicals_formed": "[CH]=NOC(=O)CC + [F] (fluorine atom)", "enthalpy_of_homolysis_ev": 5.159}
{"bond": "C-H", "radicals_formed": "[CH2]CC(=O)ON=CF + [H] (hydrogen atom)", "enthalpy_of_homolysis_ev": 4.424}
{"bond": "C-H", "radicals_formed": "C[CH]C(=O)ON=CF + [H] (hydrogen atom)", "enthalpy_of_homolysis_ev": 4.055}
{"bond": "C-H", "radicals_formed": "CCC(=O)ON=[C]F + [H] (hydrogen atom)", "enthalpy_of_homolysis_ev": 4.802}

CCC(=O)ON=Cc1ccc(F)cc1

{"bond": "C-C", "radicals_formed": "[CH3] (methyl radical) + [CH2]C(=O)ON=Cc1ccc(F)cc1", "enthalpy_of_homolysis_ev": 3.758}
{"bond": "C-C", "radicals_formed": "[CH2]C (ethyl radical) + O=[C]ON=Cc1ccc(F)cc1", "enthalpy_of_homolysis_ev": 3.978}
{"bond": "C-O", "radicals_formed": "CC[C]=O + [O]N=Cc1ccc(F)cc1", "enthalpy_of_homolysis_ev": 3.131}
{"bond": "N-O", "radicals_formed": "CCC([O])=O + [N]=Cc1ccc(F)cc1", "enthalpy_of_homolysis_ev": 2.260}
{"bond": "C-C", "radicals_formed": "[CH]=NOC(=O)CC + Fc1cc[c]cc1", "enthalpy_of_homolysis_ev": 4.905}
{"bond": "C-F", "radicals_formed": "CCC(=O)ON=Cc1cc[c]cc1 + [F] (fluorine atom)", "enthalpy_of_homolysis_ev": 5.493}
{"bond": "C-H", "radicals_formed": "[CH2]CC(=O)ON=Cc1ccc(F)cc1 + [H] (hydrogen atom)", "enthalpy_of_homolysis_ev": 4.421}
{"bond": "C-H", "radicals_formed": "C[CH]C(=O)ON=Cc1ccc(F)cc1 + [H] (hydrogen atom)", "enthalpy_of_homolysis_ev": 4.054}
{"bond": "C-H", "radicals_formed": "CCC(=O)ON=[C]c1ccc(F)cc1 + [H] (hydrogen atom)", "enthalpy_of_homolysis_ev": 4.499}
{"bond": "C-H", "radicals_formed": "CCC(=O)ON=Cc1[c]cc(F)cc1 + [H] (hydrogen atom)", "enthalpy_of_homolysis_ev": 4.920}
{"bond": "C-H", "radicals_formed": "CCC(=O)ON=Cc1c[c]c(F)cc1 + [H] (hydrogen atom)", "enthalpy_of_homolysis_ev": 5.003}

CCC=NOC(=O)CC(=O)O

{"bond": "C-C", "radicals_formed": "[CH3] (methyl radical) + [CH2]C=NOC(=O)CC(=O)O", "enthalpy_of_homolysis_ev": 3.352}
{"bond": "C-C", "radicals_formed": "[CH2]C (ethyl radical) + [CH]=NOC(=O)CC(=O)O", "enthalpy_of_homolysis_ev": 4.262}
{"bond": "N-O", "radicals_formed": "CCC=[N] + [O]C(=O)CC(=O)O", "enthalpy_of_homolysis_ev": 2.311}
{"bond": "C-O", "radicals_formed": "CCC=N[O] + O=[C]CC(=O)O", "enthalpy_of_homolysis_ev": 3.238}
{"bond": "C-C", "radicals_formed": "CCC=NO[C]=O + [CH2]C(=O)O", "enthalpy_of_homolysis_ev": 3.698}
{"bond": "C-C", "radicals_formed": "[CH2]C(=O)ON=CCC + O=[C]O", "enthalpy_of_homolysis_ev": 3.780}
{"bond": "C-O", "radicals_formed": "CCC=NOC(=O)C[C]=O + [OH] (hydroxyl radical)", "enthalpy_of_homolysis_ev": 4.774}
{"bond": "C-H", "radicals_formed": "[CH2]CC=NOC(=O)CC(=O)O + [H] (hydrogen atom)", "enthalpy_of_homolysis_ev": 4.441}
{"bond": "C-H", "radicals_formed": "C[CH]C=NOC(=O)CC(=O)O + [H] (hydrogen atom)", "enthalpy_of_homolysis_ev": 3.714}
{"bond": "C-H", "radicals_formed": "CC[C]=NOC(=O)CC(=O)O + [H] (hydrogen atom)", "enthalpy_of_homolysis_ev": 4.486}
{"bond": "C-H", "radicals_formed": "CCC=NOC(=O)[CH]C(=O)O + [H] (hydrogen atom)", "enthalpy_of_homolysis_ev": 4.047}
{"bond": "O-H", "radicals_formed": "CCC=NOC(=O)CC([O])=O + [H] (hydrogen atom)", "enthalpy_of_homolysis_ev": 4.783}

CCC=NOC(C)=O

{"bond": "C-C", "radicals_formed": "[CH3] (methyl radical) + [CH2]C=NOC(C)=O", "enthalpy_of_homolysis_ev": 3.321}
{"bond": "C-C", "radicals_formed": "[CH2]C (ethyl radical) + [CH]=NOC(C)=O", "enthalpy_of_homolysis_ev": 4.203}
{"bond": "N-O", "radicals_formed": "CCC=[N] + CC([O])=O", "enthalpy_of_homolysis_ev": 2.183}
{"bond": "C-O", "radicals_formed": "CCC=N[O] + C[C]=O (acetyl radical)", "enthalpy_of_homolysis_ev": 3.182}
{"bond": "C-C", "radicals_formed": "CCC=NO[C]=O + [CH3] (methyl radical)", "enthalpy_of_homolysis_ev": 3.986}
{"bond": "C-H", "radicals_formed": "[CH2]CC=NOC(C)=O + [H] (hydrogen atom)", "enthalpy_of_homolysis_ev": 4.430}
{"bond": "C-H", "radicals_formed": "C[CH]C=NOC(C)=O + [H] (hydrogen atom)", "enthalpy_of_homolysis_ev": 3.700}
{"bond": "C-H", "radicals_formed": "CC[C]=NOC(C)=O + [H] (hydrogen atom)", "enthalpy_of_homolysis_ev": 4.474}
{"bond": "C-H", "radicals_formed": "[CH2]C(=O)ON=CCC + [H] (hydrogen atom)", "enthalpy_of_homolysis_ev": 4.279}

CCCC(=O)ON=Cc1ccc(C)cc1

{"bond": "C-C", "radicals_formed": "[CH3] (methyl radical) + [CH2]CC(=O)ON=Cc1ccc(C)cc1", "enthalpy_of_homolysis_ev": 3.897}
{"bond": "C-C", "radicals_formed": "[CH2]C (ethyl radical) + [CH2]C(=O)ON=Cc1ccc(C)cc1", "enthalpy_of_homolysis_ev": 3.717}
{"bond": "C-C", "radicals_formed": "[CH2]CC + Cc1ccc(C=NO[C]=O)cc1", "enthalpy_of_homolysis_ev": 3.978}
{"bond": "C-O", "radicals_formed": "CCC[C]=O + Cc1ccc(C=N[O])cc1", "enthalpy_of_homolysis_ev": 3.127}
{"bond": "N-O", "radicals_formed": "CCCC([O])=O + Cc1ccc(C=[N])cc1", "enthalpy_of_homolysis_ev": 2.250}
{"bond": "C-C", "radicals_formed": "[CH]=NOC(=O)CCC + Cc1cc[c]cc1", "enthalpy_of_homolysis_ev": 4.898}
{"bond": "C-C", "radicals_formed": "CCCC(=O)ON=Cc1cc[c]cc1 + [CH3] (methyl radical)", "enthalpy_of_homolysis_ev": 4.499}
{"bond": "C-H", "radicals_formed": "[CH2]CCC(=O)ON=Cc1ccc(C)cc1 + [H] (hydrogen atom)", "enthalpy_of_homolysis_ev": 4.410}
{"bond": "C-H", "radicals_formed": "C[CH]CC(=O)ON=Cc1ccc(C)cc1 + [H] (hydrogen atom)", "enthalpy_of_homolysis_ev": 4.321}
{"bond": "C-H", "radicals_formed": "CC[CH]C(=O)ON=Cc1ccc(C)cc1 + [H] (hydrogen atom)", "enthalpy_of_homolysis_ev": 4.082}
{"bond": "C-H", "radicals_formed": "CCCC(=O)ON=[C]c1ccc(C)cc1 + [H] (hydrogen atom)", "enthalpy_of_homolysis_ev": 4.474}
{"bond": "C-H", "radicals_formed": "CCCC(=O)ON=Cc1[c]cc(C)cc1 + [H] (hydrogen atom)", "enthalpy_of_homolysis_ev": 4.899}
{"bond": "C-H", "radicals_formed": "CCCC(=O)ON=Cc1c[c]c(C)cc1 + [H] (hydrogen atom)", "enthalpy_of_homolysis_ev": 4.885}
{"bond": "C-H", "radicals_formed": "[CH2]c1ccc(C=NOC(=O)CCC)cc1 + [H] (hydrogen atom)", "enthalpy_of_homolysis_ev": 3.837}

CN(C)C=NOC(=O)CC1CO1

{"bond": "C-N", "radicals_formed": "[CH3] (methyl radical) + C[N]C=NOC(=O)CC1CO1", "enthalpy_of_homolysis_ev": 3.251}
{"bond": "C-N", "radicals_formed": "C[N]C + [CH]=NOC(=O)CC1CO1", "enthalpy_of_homolysis_ev": 4.155}
{"bond": "N-O", "radicals_formed": "CN(C)C=[N] + [O]C(=O)CC1CO1", "enthalpy_of_homolysis_ev": 2.367}
{"bond": "C-O", "radicals_formed": "CN(C)C=N[O] + O=[C]CC1CO1", "enthalpy_of_homolysis_ev": 3.414}
{"bond": "C-C", "radicals_formed": "CN(C)C=NO[C]=O + [CH2]C1CO1", "enthalpy_of_homolysis_ev": 3.804}
{"bond": "C-C", "radicals_formed": "[CH2]C(=O)ON=CN(C)C + [CH]1CO1", "enthalpy_of_homolysis_ev": 3.996}
{"bond": "C-H", "radicals_formed": "[CH2]N(C)C=NOC(=O)CC1CO1 + [H] (hydrogen atom)", "enthalpy_of_homolysis_ev": 4.004}
{"bond": "C-H", "radicals_formed": "CN(C)[C]=NOC(=O)CC1CO1 + [H] (hydrogen atom)", "enthalpy_of_homolysis_ev": 4.547}
{"bond": "C-H", "radicals_formed": "CN(C)C=NOC(=O)[CH]C1CO1 + [H] (hydrogen atom)", "enthalpy_of_homolysis_ev": 4.033}
{"bond": "C-H", "radicals_formed": "CN(C)C=NOC(=O)C[C]1CO1 + [H] (hydrogen atom)", "enthalpy_of_homolysis_ev": 4.459}
{"bond": "C-H", "radicals_formed": "CN(C)C=NOC(=O)CC1[CH]O1 + [H] (hydrogen atom)", "enthalpy_of_homolysis_ev": 4.520}